Calculated positions (Å), displacements from the relaxed shape (Å), forces (meV/Å, ±9) and work on the way back, half of force times distance (meV), a distorted molecule. Atoms in the order of the SMILES, hydrogens last

CC(=O)/C=C/C(F)(F)F

atom x y z dx dy dz Fx Fy Fz work
C1 2.158 -1.004 -0.878 -0.020 -0.074 0.058 -4381 6773 -2171 270
C2 0.636 -0.659 -0.984 -0.056 0.062 0.017 144 -5345 -4602 209
O3 -0.025 -1.244 -2.018 -0.036 -0.105 -0.106 2487 3618 5288 515
C4 0.122 0.060 0.146 0.037 0.015 0.014 -6735 113 -2210 139
C5 -1.294 0.300 0.169 -0.074 -0.001 0.024 11009 1499 5226 345
C6 -1.841 1.110 1.192 0.047 0.045 -0.046 -1603 -1045 2588 121
F7 -2.494 2.167 0.806 -0.034 -0.010 0.045 -472 759 -455 6
F8 -0.943 1.510 2.106 0.101 0.076 -0.099 -767 -488 62 60
F9 -2.816 0.227 1.752 0.040 -0.111 -0.055 1194 1571 308 72
H10 2.469 -1.456 -0.098 0.036 0.013 -0.075 1578 -3559 5438 199
H11 2.606 -0.006 -0.814 -0.079 -0.041 0.076 230 119 132 7
H12 2.484 -1.343 -1.739 -0.031 0.143 0.065 1373 -2228 -3972 310
H13 0.745 0.422 0.873 0.016 0.032 -0.057 1385 668 1669 26
H14 -1.834 0.111 -0.548 0.027 0.152 0.107 -5442 -2455 -7300 651

Sum of the work: 2928 meV. Energy above the relaxed shape: 2946 meV